Computed electron affinities of radicals (gas phase, 298.15 K, machine-learned potential, ±2 kJ/mol)

| radical | anion | electron affinity (kJ/mol) |
| --- | --- | --- |
| [NH]CCCc1ccncc1 | [NH-]CCCc1ccncc1 | 112 |
| [NH]CC1CC2CSCNC2C1 | [NH-]CC1CC2CSCNC2C1 | 141 |
| CC(C)C1CCCC1[O] | CC(C)C1CCCC1[O-] | 196 |
| [CH2]C(=O)Oc1ncc(C)cn1 | [CH2-]C(=O)Oc1ncc(C)cn1 | 207 |
| C#CCC(C)C[S] | C#CCC(C)C[S-] | 214 |
| Cc1ccncc1[O] | Cc1ccncc1[O-] | 239 |
| [C]#CCC(C)CS | [C-]#CCC(C)CS | 305 |
| CCC(=O)COS([O])(=O)=O | CCC(=O)COS(=O)(=O)[O-] | 502 |